# Tautomers (calculated, isolated molecules, 298.15 K, from a machine-learned potential, ±1.9 kJ/mol)

tautomer A: tautomer B | ΔH (A to B) (kJ/mol) | ΔG (A to B) (kJ/mol) | B at equilibrium (%)
- O=C(O)CC1CCC(CO)CC1: OCC1CCC(C=C(O)O)CC1 | 113.2 | 111.2 | <1
- O=CC1CCC(C2CC2)CC1: OC=C1CCC(C2CC2)CC1 | 32.9 | 33.6 | <1
- O=CC1CCC(C=O)CC1: O=CC1CCC(=CO)CC1 | 32.7 | 33.3 | <1
- O=CC1CCC(C=O)CC1: OC=C1CCC(=CO)CC1 | 64.5 | 65.9 | <1
- O=CC1CCC(CCl)CC1: OC=C1CCC(CCl)CC1 | 32.4 | 33.0 | <1
- O=CC1CCCCC1 (formylcyclohexane): OC=C1CCCCC1 | 32.9 | 33.5 | <1
- O=[N+]([O-])C1CCC(Br)CC1: [O-][N+](O)=C1CCC(Br)CC1 | 48.4 | 49.2 | <1
- O=[N+]([O-])C1CCC(C2CO2)CC1: [O-][N+](O)=C1CCC(C2CO2)CC1 | 51.0 | 50.8 | <1
- O=[N+]([O-])C1CCC(CF)CC1: [O-][N+](O)=C1CCC(CF)CC1 | 50.3 | 49.9 | <1